Bonds broken and formed (calculated, gas phase, 298.15 K, bond dissociation enthalpies in kcal/mol, from a machine-learned potential, ±0.5 kcal/mol):

CSC(C)CCOC(C)=O + O -> CC(=O)OCO + CSC(C)C: ΔH 5.7 kcal/mol
  broken: C-C in CSC(C)CCOC(C)=O 88.3, O-H in O 118.6
  formed: C-O in CC(=O)OCO 100.7, C-H in CSC(C)C 100.5